**Acidities (calculated, gas phase, 298.15 K, machine-learned potential, ±0.5 kcal/mol)**

CSCC=CN[N+](=O)[O-]:

ion formed: atom; deprotonation enthalpy (kcal/mol)
CSCC=C[N-][N+](=O)[O-]: N; 328.6

O=C(O)Cc1cccnc1Cc1ccccc1:

O=C([O-])Cc1cccnc1Cc1ccccc1: O; 335.3
O=C(O)[CH-]c1cccnc1Cc1ccccc1: C; 348.6

O=C(O)c1nccc(S)n1:

O=C(O)c1nccc([S-])n1: S; 317.6
O=C([O-])c1nccc(S)n1: O; 341.6

CN(C)c1ccnc(C(=O)O)n1:

CN(C)c1ccnc(C(=O)[O-])n1: O; 345.8

CNS(=O)(=O)CC#N:

C[N-]S(=O)(=O)CC#N: N; 335.5
CNS(=O)(=O)[CH-]C#N: C; 337.5

CC(C)C1CC(F)CCC1O:

CC(C)C1CC(F)CCC1[O-]: O; 366.0

C=CCCC(C=C)C=O:

C=CCC[C-](C=C)C=O: C; 347.8